Computed molecules in contact (isolated molecules, best geometry found, against the relaxed molecules far apart, from a machine-learned potential, ±0.1 kcal/mol)

pair: binding energy (kcal/mol)
Br[C@@H]1C=CC1 with OC=O: 6.3
COC(=N)CN with c1cnc[nH]1: 8.1
methyl formate (COC=O) with cyclopentadiene (C1=CCC=C1): 3.7
pyrrole (c1cc[nH]c1) with dimethyl sulfone (CS(C)(=O)=O): 8.1